Vibrations (calculated, gas phase, harmonic)

**O=C1CC[C@@H](O)C[C@H]1Br, C6H9BrO2**

Frequencies (harmonic, cm-1): 76, 109, 132, 165, 211, 243, 360, 383, 414, 481, 517, 603, 680, 746, 779, 828, 892, 944, 975, 1003, 1056, 1085, 1098, 1151, 1175, 1220, 1246, 1279, 1287, 1304, 1352, 1382, 1391, 1401, 1435, 1472, 1476, 1494, 1774, 3006, 3028, 3049, 3068, 3078, 3108, 3136, 3139, 3842
Zero-point energy: 91.6 kcal/mol
Entropy at 298.15 K (vibrations below 60 cm^-1 counted as 60): 397.9 J/(mol K)
Rotational constants (GHz): 1.519, 1.019, 0.748

**C=C[C@@H](Br)C[C@H](C=C)C(C)(C)C, C11H19Br**

Frequencies (harmonic, cm-1): 19, 44, 66, 77, 86, 115, 196, 208, 236, 260, 262, 278, 287, 312, 327, 334, 358, 411, 424, 450, 467, 544, 595, 667, 717, 796, 851, 924, 942, 943, 948, 950, 953, 960, 994, 1013, 1022, 1029, 1038, 1078, 1108, 1136, 1159, 1207, 1230, 1258, 1266, 1275, 1292, 1320, 1322, 1347, 1353, 1387, 1404, 1405, 1432, 1463, 1463, 1476, 1487, 1491, 1493, 1514, 1516, 1524, 1686, 1688, 3024, 3026, 3028, 3033, 3039, 3091, 3098, 3101, 3105, 3109, 3114, 3117, 3120, 3131, 3142, 3146, 3163, 3231, 3242
Zero-point energy: 171.5 kcal/mol
Entropy at 298.15 K (vibrations below 60 cm^-1 counted as 60): 515.5 J/(mol K)
Rotational constants (GHz): 0.919, 0.388, 0.366

**OCCn1cc(O)nn1, C4H7N3O2**

Frequencies (harmonic, cm-1): 44, 82, 145, 253, 307, 312, 359, 375, 458, 500, 625, 683, 705, 758, 767, 888, 956, 1047, 1054, 1072, 1096, 1171, 1189, 1227, 1250, 1256, 1383, 1391, 1402, 1420, 1426, 1480, 1506, 1523, 1651, 3047, 3083, 3117, 3147, 3300, 3817, 3835
Zero-point energy: 78.8 kcal/mol
Entropy at 298.15 K (vibrations below 60 cm^-1 counted as 60): 380.3 J/(mol K)
Rotational constants (GHz): 3.695, 1.045, 0.914